## Geometry, calculated (gas phase, Å, at the energy minimum)

32
C10H15N5OS
H -0.50 3.39 -1.46
H 2.62 -0.44 0.09
C 0.60 -1.01 -0.40
H -1.94 2.39 -1.36
H -1.20 0.05 0.06
H 0.97 2.86 0.87
H -2.99 -4.24 2.35
H 3.30 0.22 -2.20
H -0.16 0.51 2.08
C -2.38 -3.62 1.72
C 0.49 -1.95 0.77
H -1.87 2.26 0.99
N -1.13 -3.31 2.00
C 2.24 0.10 -1.96
C -0.09 1.28 -1.24
H 0.07 -1.47 -1.24
N -1.81 -2.41 0.07
H -1.22 3.87 0.73
C -1.03 2.81 0.56
C -0.94 2.53 -0.95
C -0.14 0.31 -0.07
N 0.17 2.41 1.29
C 2.07 -0.82 -0.76
H -0.48 0.77 -2.13
S 1.61 1.76 -1.64
O 1.36 -2.22 1.55
C 0.36 0.96 1.24
H 1.42 0.77 1.38
H 1.74 -0.30 -2.84
H 2.49 -1.80 -1.00
N -2.81 -3.09 0.54
N -0.81 -2.56 0.95
SMILES: O=C([C@@H]1CCS[C@@H]2CCNC[C@@H]21)n1ncnn1

32
C10H15N5OS
O -0.14 0.74 -1.84
N 0.85 2.59 -0.97
H -0.56 -1.50 -1.09
H 2.82 0.84 0.10
H 1.40 5.31 -2.34
H -0.98 -3.15 1.43
C -0.30 -0.54 0.82
C 2.15 0.02 0.37
C 2.32 -1.13 -0.60
C -2.68 -2.17 0.56
H -1.33 -3.67 -0.23
H 2.42 -0.31 1.37
C -1.30 -2.81 0.44
H -3.03 -1.90 -0.45
H 3.35 -1.47 -0.61
N 0.76 3.32 -2.08
C 0.70 0.55 0.43
N -2.60 -1.02 1.45
C -0.29 -1.78 -0.08
H -3.53 -0.64 1.59
H -1.74 0.87 1.58
C -1.73 0.01 0.91
N 1.42 3.25 0.05
H -3.38 -2.89 0.97
H -0.02 -0.87 1.82
H -2.05 0.34 -0.09
C 0.39 1.22 -0.88
H 2.05 -0.84 -1.62
S 1.34 -2.57 -0.12
H 0.67 1.32 1.20
N 1.71 4.43 -0.40
C 1.30 4.45 -1.69
SMILES: O=C([C@@H]1CCS[C@H]2CCNC[C@@H]21)n1ncnn1

32
C10H15N5OS
H 2.11 0.83 -2.08
N -0.24 -0.41 2.97
C -0.54 0.30 -2.13
O 1.95 -1.90 0.69
H -2.79 -0.25 -0.24
H 1.94 2.58 -0.33
H -3.18 -1.89 -0.75
N -0.11 -0.45 4.26
C 1.01 -1.27 1.05
H 0.72 2.77 -2.45
C 1.02 -1.17 4.50
H -0.42 0.24 0.67
N 0.80 -1.08 2.47
S -1.93 -0.81 -2.42
H -1.55 -1.91 1.11
H -1.64 2.12 -2.42
C -0.97 1.69 -1.67
C 0.25 2.59 -1.47
C -2.38 -1.15 -0.71
C 1.67 0.70 -1.08
C 0.52 -0.31 -1.20
N 1.17 1.96 -0.54
H -0.08 0.39 -3.12
H -1.52 1.63 -0.73
H -0.84 -2.60 -0.36
H 1.40 -1.37 5.48
C -1.21 -1.68 0.10
H 0.91 -1.22 -1.65
C -0.06 -0.66 0.18
H -0.06 3.56 -1.07
N 1.61 -1.57 3.40
H 2.45 0.32 -0.43
SMILES: O=C([C@@H]1CCS[C@H]2CCNC[C@H]21)n1ncnn1

35
C16H18O
H -3.55 -1.48 0.93
H -0.20 0.02 3.14
C -0.06 -0.98 -2.54
H 1.66 -1.22 0.36
C 1.28 -0.78 -0.55
H 1.86 0.54 1.98
C 1.86 1.51 1.48
C 0.09 -2.95 -0.99
C 2.43 1.38 0.07
C -2.56 0.24 0.10
H -2.01 -1.62 2.88
C -0.67 1.10 1.35
C -0.86 0.08 2.29
H 3.43 0.95 0.14
H 0.60 -3.23 -0.06
H -1.63 -2.41 -0.28
H -1.40 1.94 -0.49
C -1.88 -0.84 2.14
C 1.08 1.09 -2.04
C -1.54 1.17 0.26
H 2.54 2.38 -0.36
O -1.32 -3.12 -0.86
C -2.74 -0.77 1.04
C 1.59 0.55 -0.87
H -0.71 -1.57 -3.17
C 0.44 2.10 1.54
H 2.53 2.15 2.06
H -0.14 0.76 -3.78
H 0.39 -3.65 -1.76
C 0.26 0.33 -2.88
C 0.46 -1.55 -1.37
H 0.35 2.90 0.79
H -3.22 0.30 -0.76
H 0.30 2.58 2.51
H 1.31 2.11 -2.30
SMILES: OCc1cccc(CCCc2ccccc2)c1